# Calculated electron affinities of radicals (gas phase, 298.15 K, ±2 kJ/mol)

radical: anion, electron affinity (kJ/mol)
CC#CC1=CC=C([N+](=O)[O-])[N]1: CC#Cc1ccc([N+](=O)[O-])[n-]1, 316.9